Computed isomers of C11H16O (gas phase, 298.15 K, machine-learned potential, ±0.9 kJ/mol):

isomer: ΔH relative to the lowest isomer listed (kJ/mol)
C=C[C@@H]1CC[C@@H](C2CCC2)C1=O: 0
C=C[C@@H]1CC[C@H](C2CCC2)C1=O: 1